Computed proton affinities (gas phase, 298.15 K, machine-learned potential, ±2 kJ/mol)

**COC(=O)C1CCCC1O**

ion formed,atom,proton affinity (kJ/mol)
COC(=[OH+])C1CCCC1O,O,888

**CC(=O)OC(O)C=CC(=O)CO**

ion formed,atom,proton affinity (kJ/mol)
CC(=O)OC(O)C=CC(=[OH+])CO,O,864
CC(=[OH+])OC(O)C=CC(=O)CO,O,860
CC(=O)OC(O)C=CC(=O)C[OH2+],O,818

**CC(=O)CS(=O)(=O)NCC#N**

ion formed,atom,proton affinity (kJ/mol)
CC(=[OH+])CS(=O)(=O)NCC#N,O,826
CC(=O)CS(=O)(=O)NCC#[NH+],N,781

**C=CCC(C=C)=NO**

ion formed,atom,proton affinity (kJ/mol)
C=CCC(C=C)=[NH+]O,N,890
C=CCC(C=C)=N[OH2+],O,787

**N#CCNC(=O)Cc1ccccc1**

ion formed,atom,proton affinity (kJ/mol)
N#CCNC(=[OH+])Cc1ccccc1,O,868

**CN(C=CCO)CC=O**

ion formed,atom,proton affinity (kJ/mol)
C[NH+](C=CCO)CC=O,N,931